Computed electron affinities of radicals (gas phase, 298.15 K, ±0.02 eV)

| radical | anion | electron affinity (eV) |
| --- | --- | --- |
| CC(C)([CH]S(C)(=O)=O)C=O | CC(C)(C=O)[CH-]S(C)(=O)=O | 2.392 |
| [CH2]S(=O)(=O)CC(C)(C)C=O | [CH2-]S(=O)(=O)CC(C)(C)C=O | 2.484 |